Conformers, computed (gas phase, atoms numbered as in the SMILES, hydrogens last, ±0.1 kcal/mol)

**C=C(Sc1nccs1)c1ccc(C(C)(C)C)cc1O**

| conformer | shape | energy above the lowest (kcal/mol) |
| --- | --- | --- |
| 1 | C1-C2-S3-C4 -116°; C2-S3-C4-N5 20°; C1-C2-C9-C10 -110°; C11-C12-C13-C14 63°; C17-C18-O19-H36 -146°; hydrogen bond O19-H···N5 1.94 Å | 0.00 |
| 2 | C1-C2-S3-C4 -118°; C2-S3-C4-N5 22°; C1-C2-C9-C10 -111°; C11-C12-C13-C14 -119°; C17-C18-O19-H36 -146°; hydrogen bond O19-H···N5 1.95 Å | 0.06 |
| 3 | C1-C2-S3-C4 -140°; C2-S3-C4-N5 -130°; C1-C2-C9-C10 47°; C11-C12-C13-C14 -122°; C17-C18-O19-H36 164° | 1.86 |
| 4 | C1-C2-S3-C4 -145°; C2-S3-C4-N5 -131°; C1-C2-C9-C10 -133°; C11-C12-C13-C14 -59°; C17-C18-O19-H36 -177° | 2.12 |

**C=C(c1c(F)coc1F)S(C)(=O)=O**

| conformer | shape | energy above the lowest (kcal/mol) |
| --- | --- | --- |
| 1 | C1-C2-C3-C4 -21°; C1-C2-S10-C11 -102° | 0.00 |
| 2 | C1-C2-C3-C4 145°; C1-C2-S10-C11 -96° | 0.45 |
| 3 | C1-C2-C3-C4 -106°; C1-C2-S10-C11 -111° | 0.59 |
| 4 | C1-C2-C3-C4 -30°; C1-C2-S10-C11 121° | 0.77 |